**Tautomers (computed, isolated molecules, 298.15 K, ±0.4 kcal/mol)**

{"tautomer_a": "CC(=O)OC1CCC(C)CC1", "tautomer_b": "C=C(O)OC1CCC(C)CC1", "delta_h_a_to_b_kcal_per_mol": 26.4, "delta_g_a_to_b_kcal_per_mol": 27.1, "b_at_equilibrium": "<1"}
{"tautomer_a": "O=C(CO)OC[N+](=O)[O-]", "tautomer_b": "O=C(CO)OC=[N+]([O-])O", "delta_h_a_to_b_kcal_per_mol": 16.8, "delta_g_a_to_b_kcal_per_mol": 16.2, "b_at_equilibrium": "<1"}
{"tautomer_a": "O=C(CO)OC[N+](=O)[O-]", "tautomer_b": "O=CC(O)OC=[N+]([O-])O", "delta_h_a_to_b_kcal_per_mol": 27.4, "delta_g_a_to_b_kcal_per_mol": 28.4, "b_at_equilibrium": "<1"}
{"tautomer_a": "O=C(CO)OC[N+](=O)[O-]", "tautomer_b": "O=CC(O)OC[N+](=O)[O-]", "delta_h_a_to_b_kcal_per_mol": 15.3, "delta_g_a_to_b_kcal_per_mol": 15.6, "b_at_equilibrium": "<1"}
{"tautomer_a": "O=C(CO)OC[N+](=O)[O-]", "tautomer_b": "[O-][N+](O)=COC(O)=CO", "delta_h_a_to_b_kcal_per_mol": 42.3, "delta_g_a_to_b_kcal_per_mol": 41.9, "b_at_equilibrium": "<1"}